**Bonds broken and formed (calculated, isolated molecules, 298.15 K, bond dissociation enthalpies in kJ/mol, from a machine-learned potential, ±2 kJ/mol)**

CN(C)CNC(=O)CS(C)(=O)=O + CCl -> C + CN(CCl)CNC(=O)CS(C)(=O)=O
Broken: H-C in CN(C)CNC(=O)CS(C)(=O)=O 388.6, C-Cl in CCl 349.7
Formed: H-C in C 438.0, C-Cl in CN(CCl)CNC(=O)CS(C)(=O)=O 343.9
ΔH = 738.3 - 781.9 = -43.6 kJ/mol

CNC(=O)CB(O)O + [H][H] -> NC(=O)CB(O)O + C
Broken: N-C in CNC(=O)CB(O)O 405.2, H-H in [H][H] 435.4
Formed: N-H in NC(=O)CB(O)O 477.1, C-H in C 438.0
ΔH = 840.6 - 915.1 = -74.5 kJ/mol

CNC(=O)CC#N + C -> CNC(=O)C(C)C#N + [H][H]
Broken: C-H in CNC(=O)CC#N 383.8, C-H in C 438.0
Formed: C-C in CNC(=O)C(C)C#N 338.8, H-H in [H][H] 435.4
ΔH = 821.8 - 774.2 = 47.6 kJ/mol

CNC(=O)CC(F)(F)F + N -> CNC(=O)C(N)C(F)(F)F + [H][H]
Broken: C-H in CNC(=O)CC(F)(F)F 418.5, N-H in N 448.6
Formed: C-N in CNC(=O)C(N)C(F)(F)F 360.2, H-H in [H][H] 435.4
ΔH = 867.1 - 795.6 = 71.5 kJ/mol